**Computed bonds broken and formed (isolated molecules, 298.15 K, bond dissociation enthalpies in kcal/mol, ±0.5 kcal/mol)**

FC(F)(F)c1cc(Cl)n[nH]1 + hydrogen fluoride (F) -> Fc1cc(C(F)(F)F)[nH]n1 + hydrogen chloride (Cl)
Broken: C-Cl in FC(F)(F)c1cc(Cl)n[nH]1 99.6, F-H in hydrogen fluoride (F) 136.3
Formed: C-F in Fc1cc(C(F)(F)F)[nH]n1 129.4, Cl-H in hydrogen chloride (Cl) 103.0
ΔH = 235.9 - 232.4 = 3.5 kcal/mol

Fc1cc(Br)n[nH]1 + hydrogen ([H][H]) -> Brc1cc[nH]n1 + hydrogen fluoride (F)
Broken: C-F in Fc1cc(Br)n[nH]1 127.7, H-H in hydrogen ([H][H]) 104.1
Formed: C-H in Brc1cc[nH]n1 119.5, F-H in hydrogen fluoride (F) 136.3
ΔH = 231.8 - 255.8 = -24.0 kcal/mol

Fc1cc(Cl)[nH]n1 + chloromethane (CCl) -> fluoromethane (CF) + Clc1cc(Cl)[nH]n1
Broken: F-C in Fc1cc(Cl)[nH]n1 129.1, C-Cl in chloromethane (CCl) 83.6
Formed: F-C in fluoromethane (CF) 110.3, C-Cl in Clc1cc(Cl)[nH]n1 99.2
ΔH = 212.7 - 209.5 = 3.2 kcal/mol

N#Cc1cc(C(N)=O)[nH]n1 + chloromethane (CCl) -> Cc1cc(C#N)n[nH]1 + NC(=O)Cl
Broken: C-C in N#Cc1cc(C(N)=O)[nH]n1 109.7, C-Cl in chloromethane (CCl) 83.6
Formed: C-C in Cc1cc(C#N)n[nH]1 112.7, C-Cl in NC(=O)Cl 84.4
ΔH = 193.3 - 197.1 = -3.8 kcal/mol